Enthalpies of isomers (computed, isolated molecules, 298.15 K)

C7H12O3S2 (±0.2 kcal/mol)

isomer: enthalpy above the lowest of these (kcal/mol)
- C=C[C@H](O/C=C/S(C)(=O)=O)SC: 0.0
- C=C[C@H](O/C=C\S(C)(=O)=O)SC: 2.2

C11H21BO2S (±0.2 kcal/mol)

- CS[C@H]1[C@@H](C)CC[C@]2(B(O)O)CCC[C@H]12: 0.0
- CS[C@H]1[C@H](C)CC[C@]2(B(O)O)CCC[C@H]12: 1.5
- CS[C@H]1[C@H](C)CC[C@@]2(B(O)O)CCC[C@H]12: 2.0
- CS[C@H]1[C@@H](C)CC[C@]2(B(O)O)CCC[C@@H]12: 5.7

C7H13N (±0.18 kcal/mol)

- C=C[C@H]1CC[C@@H]1CN: 0.0
- C=C[C@H]1CC[C@H]1CN: 1.3

C10H14O5S (±0.3 kcal/mol)

- O=C[C@]1(OC(=O)[C@@H]2CCOC2)CCSCO1: 0.0
- O=C[C@]1(OC(=O)[C@H]2CCOC2)CCSCO1: 0.9

C7H4ClNS (±0.5 kcal/mol)

- Clc1ccc2nscc2c1: 0.0
- N#CSc1ccccc1Cl: 10.7

C5H6Br2 (±0.17 kcal/mol)

- Br/C=C\[C@H]1C[C@H]1Br: 0.0
- Br/C=C/[C@H]1C[C@H]1Br: 0.9
- Br/C=C/[C@H]1C[C@@H]1Br: 1.0
- Br/C=C\[C@H]1C[C@@H]1Br: 1.2

C12H9F3N4O5 (±0.3 kcal/mol)

- C#Cc1cnc(O[C@H]2[C@H](O)[C@@H](C=O)N[C@@H]2C(F)(F)F)c([N+](=O)[O-])n1: 0.0
- C#Cc1cnc(O[C@H]2[C@H](O)[C@H](C=O)N[C@H]2C(F)(F)F)c([N+](=O)[O-])n1: 0.9
- C#Cc1cnc(O[C@H]2[C@H](O)[C@@H](C=O)N[C@H]2C(F)(F)F)c([N+](=O)[O-])n1: 1.4
- C#Cc1cnc(O[C@H]2[C@H](O)[C@H](C=O)N[C@@H]2C(F)(F)F)c([N+](=O)[O-])n1: 2.1

C7H12O2 (±0.19 kcal/mol)

- C=C(/C=C/OC)COC: 0.0
- C=C(/C=C\OC)COC: 2.6